**Enthalpies of isomers (computed, gas phase, 298.15 K, ±0.3 kcal/mol)**

C13H16N6O

| isomer | enthalpy above the lowest of these (kcal/mol) |
| --- | --- |
| CC(=O)N[C@H]1CC[C@H](/N=C\c2n[nH]c3cnncc23)C1 | 4.8 |
| CC(=O)N[C@H]1CC[C@@H](/N=C\c2n[nH]c3cnncc23)C1 | 4.7 |
| CC(=O)N[C@H]1CC[C@H](/N=C/c2n[nH]c3cnncc23)C1 | 0.5 |
| CC(=O)N[C@H]1CC[C@@H](/N=C/c2n[nH]c3cnncc23)C1 | 0.0 |

C10H14O

| isomer | enthalpy above the lowest of these (kcal/mol) |
| --- | --- |
| O=C[C@H](/C=C/C1CC1)C1CC1 | 0.3 |
| O=C[C@H](/C=C\C1CC1)C1CC1 | 0.0 |